## Computed conformers (gas phase, atoms numbered as in the SMILES, hydrogens last, machine-learned potential, ±0.1 kcal/mol)

### CC(C)[C@@H]1C[C@@H](N)[C@@H](P(C)C)[C@@H](S)[C@@H]1C#CC(=O)O

conformer  shape                                                                                                                                                                                               ΔE (kcal/mol)
1          C1-C2-C4-C5 -64°; C5-C6-N7-H31 65°; C6-C8-P9-C10 -52°; C8-C12-S13-H41 -41°; C16-C17-O19-H43 180°; C2 on C4 equatorial; N7 on C6 axial; P9 on C8 equatorial; S13 on C12 axial; C15 on C14 axial      0.00
2          C1-C2-C4-C5 -177°; C5-C6-N7-H31 180°; C6-C8-P9-C10 -77°; C8-C12-S13-H41 -170°; C16-C17-O19-H43 -180°; C2 on C4 equatorial; N7 on C6 axial; P9 on C8 equatorial; S13 on C12 axial; C15 on C14 axial  1.95
3          C1-C2-C4-C5 -178°; C5-C6-N7-H31 -54°; C6-C8-P9-C10 37°; C8-C12-S13-H41 50°; C16-C17-O19-H43 -180°; C2 on C4 equatorial; N7 on C6 axial; P9 on C8 equatorial; S13 on C12 axial; C15 on C14 axial     3.47
4          C1-C2-C4-C5 -64°; C5-C6-N7-H31 53°; C6-C8-P9-C10 -174°; C8-C12-S13-H41 178°; C16-C17-O19-H43 180°; C2 on C4 equatorial; N7 on C6 axial; P9 on C8 equatorial; S13 on C12 axial; C15 on C14 axial     3.52
5          C1-C2-C4-C5 -64°; C5-C6-N7-H31 54°; C6-C8-P9-C10 -177°; C8-C12-S13-H41 177°; C16-C17-O19-H43 0°; C2 on C4 equatorial; N7 on C6 axial; P9 on C8 equatorial; S13 on C12 axial; C15 on C14 axial       6.69

### CC(C)[C@@H]1C[C@@H](N)[C@@H](P(C)C)[C@@H](S)[C@H]1C#CC(=O)O

conformer  shape                                                                                                                                                                                                  ΔE (kcal/mol)
1          C1-C2-C4-C5 -64°; C5-C6-N7-H31 179°; C6-C8-P9-C10 179°; C8-C12-S13-H41 -152°; C16-C17-O19-H43 179°; C2 on C4 equatorial; N7 on C6 axial; P9 on C8 equatorial; S13 on C12 axial; C15 on C14 equatorial  0.00
2          C1-C2-C4-C5 -148°; C5-C6-N7-H31 -62°; C6-C8-P9-C10 -80°; C8-C12-S13-H41 46°; C16-C17-O19-H43 180°; C2 on C4 equatorial; N7 on C6 axial; P9 on C8 equatorial; S13 on C12 axial; C15 on C14 equatorial   2.02
3          C1-C2-C4-C5 -62°; C5-C6-N7-H31 -62°; C6-C8-P9-C10 179°; C8-C12-S13-H41 -151°; C16-C17-O19-H43 0°; C2 on C4 equatorial; N7 on C6 axial; P9 on C8 equatorial; S13 on C12 axial; C15 on C14 equatorial    2.75
4          C1-C2-C4-C5 -64°; C5-C6-N7-H31 61°; C6-C8-P9-C10 -51°; C8-C12-S13-H41 -177°; C16-C17-O19-H43 -180°; C2 on C4 equatorial; N7 on C6 axial; P9 on C8 equatorial; S13 on C12 axial; C15 on C14 equatorial  2.98
5          C1-C2-C4-C5 81°; C5-C6-N7-H31 59°; C6-C8-P9-C10 -54°; C8-C12-S13-H41 -174°; C16-C17-O19-H43 -180°; C2 on C4 equatorial; N7 on C6 axial; P9 on C8 equatorial; S13 on C12 axial; C15 on C14 equatorial   4.56

### CC(C)[C@@H]1C[C@@H](N)[C@@H](P(C)C)[C@H](S)[C@@H]1C#CC(=O)O

conformer  shape                                                                                                                                                                                                   ΔE (kcal/mol)
1          C1-C2-C4-C5 174°; C5-C6-N7-H31 -64°; C6-C8-P9-C10 -46°; C8-C12-S13-H41 -66°; C16-C17-O19-H43 -180°; C2 on C4 equatorial; N7 on C6 axial; P9 on C8 equatorial; S13 on C12 equatorial; C15 on C14 axial   0.00
2          C1-C2-C4-C5 -64°; C5-C6-N7-H31 -165°; C6-C8-P9-C10 104°; C8-C12-S13-H41 -66°; C16-C17-O19-H43 -180°; C2 on C4 equatorial; N7 on C6 axial; P9 on C8 equatorial; S13 on C12 equatorial; C15 on C14 axial  1.13
3          C1-C2-C4-C5 -65°; C5-C6-N7-H31 60°; C6-C8-P9-C10 -143°; C8-C12-S13-H41 -66°; C16-C17-O19-H43 180°; C2 on C4 equatorial; N7 on C6 axial; P9 on C8 equatorial; S13 on C12 equatorial; C15 on C14 axial    1.38
4          C1-C2-C4-C5 178°; C5-C6-N7-H31 -179°; C6-C8-P9-C10 -45°; C8-C12-S13-H41 -66°; C16-C17-O19-H43 -180°; C2 on C4 equatorial; N7 on C6 axial; P9 on C8 equatorial; S13 on C12 equatorial; C15 on C14 axial  3.23
5          C1-C2-C4-C5 41°; C5-C6-N7-H31 -50°; C6-C8-P9-C10 77°; C8-C12-S13-H41 -55°; C16-C17-O19-H43 -180°; C2 on C4 equatorial; N7 on C6 axial; P9 on C8 equatorial; S13 on C12 equatorial; C15 on C14 axial     4.27

### CC(C)[C@@H]1C[C@@H](N)[C@@H](P(C)C)[C@H](S)[C@H]1C#CC(=O)O

conformer  shape                                                                                                                                                                                                        ΔE (kcal/mol)
1          C1-C2-C4-C5 62°; C5-C6-N7-H31 -49°; C6-C8-P9-C10 -150°; C8-C12-S13-H41 180°; C16-C17-O19-H43 180°; C2 on C4 equatorial; N7 on C6 axial; P9 on C8 equatorial; S13 on C12 equatorial; C15 on C14 equatorial    0.00
2          C1-C2-C4-C5 -64°; C5-C6-N7-H31 -166°; C6-C8-P9-C10 -150°; C8-C12-S13-H41 179°; C16-C17-O19-H43 180°; C2 on C4 equatorial; N7 on C6 axial; P9 on C8 equatorial; S13 on C12 equatorial; C15 on C14 equatorial  1.20
3          C1-C2-C4-C5 -67°; C5-C6-N7-H31 61°; C6-C8-P9-C10 -39°; C8-C12-S13-H41 -60°; C16-C17-O19-H43 -180°; C2 on C4 equatorial; N7 on C6 axial; P9 on C8 equatorial; S13 on C12 equatorial; C15 on C14 equatorial    2.12
4          C1-C2-C4-C5 -64°; C5-C6-N7-H31 61°; C6-C8-P9-C10 76°; C8-C12-S13-H41 20°; C16-C17-O19-H43 180°; C2 on C4 equatorial; N7 on C6 axial; P9 on C8 equatorial; S13 on C12 equatorial; C15 on C14 equatorial       2.51
5          C1-C2-C4-C5 60°; C5-C6-N7-H31 -48°; C6-C8-P9-C10 -149°; C8-C12-S13-H41 -61°; C16-C17-O19-H43 0°; C2 on C4 equatorial; N7 on C6 axial; P9 on C8 equatorial; S13 on C12 equatorial; C15 on C14 equatorial      3.33

### CC(=O)NC[C@@H](F)c1c(C=O)cccc1OCC1CCCC1

conformer  shape                                                                                         ΔE (kcal/mol)
1          C1-C2-N4-C5 -177°; C2-N4-C5-C6 95°; N4-C5-C6-F7 57°; C5-C6-C8-C9 -84°; C8-C9-C10-O11 -174°    0.00
2          C1-C2-N4-C5 -174°; C2-N4-C5-C6 90°; N4-C5-C6-F7 60°; C5-C6-C8-C9 -87°; C8-C9-C10-O11 -175°    0.86
3          C1-C2-N4-C5 -178°; C2-N4-C5-C6 107°; N4-C5-C6-F7 61°; C5-C6-C8-C9 -81°; C8-C9-C10-O11 -178°   1.49
4          C1-C2-N4-C5 -168°; C2-N4-C5-C6 100°; N4-C5-C6-F7 -178°; C5-C6-C8-C9 108°; C8-C9-C10-O11 -20°  1.64
5          C1-C2-N4-C5 -174°; C2-N4-C5-C6 86°; N4-C5-C6-F7 60°; C5-C6-C8-C9 -87°; C8-C9-C10-O11 -173°    2.09

### CC(C)CC(=O)CC#N

conformer  shape                                                 ΔE (kcal/mol)
1          C1-C2-C4-C5 168°; C2-C4-C5-O6 -13°; C4-C5-C7-C8 31°   0.00
2          C1-C2-C4-C5 60°; C2-C4-C5-O6 -118°; C4-C5-C7-C8 35°   0.07
3          C1-C2-C4-C5 -169°; C2-C4-C5-O6 16°; C4-C5-C7-C8 56°   0.35
4          C1-C2-C4-C5 -68°; C2-C4-C5-O6 -15°; C4-C5-C7-C8 171°  1.14